Heats of reaction, calculated (gas phase, 298.15 K, machine-learned potential, ±0.02 eV)

reaction	type	ΔH (eV)	ΔG (eV)	log10 K
CC(C)(Cl)C=NO + hydrogen chloride, Cl ⇌ CC(C)C=NO + chlorine, ClCl	reverse of the chlorination of a saturated carbon	1.358	1.313	-22.2
CC(C=NO)CCl + hydrogen chloride, Cl ⇌ CC(C)C=NO + chlorine, ClCl	reverse of the chlorination of a saturated carbon	1.218	1.192	-20.2
CC(C)CNO ⇌ CC(C)C=NO + hydrogen, [H][H]	reverse of the hydrogenation of the C=N bond	0.603	0.224	-3.8
CC=NO + propane, CCC ⇌ CC(C)C=NO + methane, C	reverse of the exchange of groups with methane	-0.160	-0.095	1.6